Calculated geometry and vibrations (isolated molecules, Å, at the energy minimum):

**C#C[C@@H]1CC[C@H](Br)[C@@H](C(F)(F)F)C1, C9H10BrF3**

Frequencies (harmonic, cm-1): 48, 64, 99, 125, 157, 176, 190, 235, 285, 308, 358, 372, 425, 470, 498, 518, 542, 591, 612, 650, 654, 715, 732, 799, 816, 885, 912, 937, 977, 1046, 1060, 1076, 1104, 1138, 1158, 1180, 1204, 1225, 1246, 1272, 1307, 1319, 1334, 1354, 1366, 1381, 1394, 1411, 1417, 1487, 1490, 1503, 2174, 3048, 3050, 3057, 3067, 3080, 3103, 3108, 3118, 3132, 3463
Zero-point energy: 110.1 kcal/mol
Entropy at 298.15 K (vibrations below 60 cm^-1 counted as 60): 467.3 J/(mol K)
Rotational constants (GHz): 0.599, 0.519, 0.333

23
C#C[C@@H]1CC[C@H](Br)[C@@H](C(F)(F)F)C1 C9H10BrF3
H 0.430 -1.293 1.739
C -0.748 1.228 -0.112
C -0.272 1.891 -1.392
Br -0.691 1.245 2.725
H 1.859 -1.641 0.779
F -0.053 3.200 -1.203
F -1.191 1.782 -2.356
C 0.264 1.432 1.020
C 1.433 0.459 0.983
C -0.731 -3.708 -0.571
F 0.867 1.377 -1.879
H 2.057 0.730 0.129
H 2.036 0.595 1.880
H -1.654 1.781 0.136
H -1.064 -4.713 -0.641
H -1.729 -0.548 0.538
C 0.099 -1.180 -0.382
H 0.685 -0.940 -1.272
C -1.117 -0.244 -0.311
H -1.730 -0.355 -1.204
C 0.988 -0.991 0.852
C -0.348 -2.567 -0.499
H 0.611 2.460 1.040

**C#C[C@@H]1CC[C@H](Br)[C@H](C(F)(F)F)C1, C9H10BrF3**

Frequencies (harmonic, cm-1): 51, 59, 101, 106, 158, 167, 204, 251, 282, 299, 349, 381, 419, 480, 493, 515, 526, 587, 592, 653, 654, 703, 707, 802, 844, 908, 918, 951, 977, 1038, 1078, 1089, 1103, 1136, 1151, 1178, 1212, 1220, 1247, 1286, 1307, 1318, 1330, 1344, 1357, 1376, 1386, 1404, 1427, 1484, 1492, 1504, 2175, 3011, 3017, 3024, 3059, 3068, 3105, 3109, 3120, 3133, 3463
Zero-point energy: 109.9 kcal/mol
Entropy at 298.15 K (vibrations below 60 cm^-1 counted as 60): 468.2 J/(mol K)
Rotational constants (GHz): 0.689, 0.495, 0.354

23
C#C[C@@H]1CC[C@H](Br)[C@H](C(F)(F)F)C1 C9H10BrF3
C -1.097 1.349 2.036
H 0.755 -2.732 0.649
C 0.713 0.220 -1.177
H -0.265 -1.686 -1.356
H 0.825 0.843 1.453
C -0.226 -0.967 1.376
H 1.692 0.589 -0.850
C 0.553 0.558 -2.589
C 0.678 -1.299 -0.968
H -0.296 1.989 -0.452
H 1.479 -1.765 -1.540
C 0.395 0.824 -3.755
F -1.062 0.911 3.301
H -0.067 -1.191 2.426
H 0.261 1.060 -4.781
H 1.799 -1.334 0.870
F -0.701 2.631 2.054
Br -1.992 -1.733 1.007
C -0.180 0.540 1.141
H -1.349 0.594 -0.667
C 0.816 -1.654 0.507
F -2.369 1.343 1.643
C -0.362 0.909 -0.328